Calculated tautomers (isolated molecules, 298.15 K, ±1.4 to 4 kJ/mol)

tautomer A,tautomer B,ΔH (A to B) (kJ/mol),ΔG (A to B) (kJ/mol)
CS(=O)CC(S)C=CO,CS(=O)CC(S)CC=O,-19,-22
OB(O)C1C(O)=NC1C(F)(F)F,O=C1NC(C(F)(F)F)C1B(O)O,-74,-74
OB(O)C1=C(O)NC1C(F)(F)F,O=C1NC(C(F)(F)F)C1B(O)O,-96,-96
CSCNC(O)=CF,CSCNC(=O)CF,-120,-122
CSCN=C(O)CF,CSCNC(=O)CF,-65,-66
NC(=O)C1C=CC=C2CC(=S)N=C21,NC(=O)c1cccc2cc(S)[nH]c12,-147,-148
N=C(O)c1cccc2c1NC(=S)C2,NC(=O)c1cccc2cc(S)[nH]c12,-48,-52
N=C(O)C1C=CC=C2C=C(S)N=C21,NC(=O)c1cccc2cc(S)[nH]c12,-201,-201
NC(=O)C1CC=CC2=CC(=S)N=C21,NC(=O)c1cccc2cc(S)[nH]c12,-157,-158
CC(O)=CC(=O)C(=N)O,CC(=O)C=C(O)C(N)=O,-44,-49
C=C(O)C=C(O)C(=N)O,CC(=O)C=C(O)C(N)=O,-120,-123
C=C(O)CC(=O)C(=N)O,CC(=O)C=C(O)C(N)=O,-100,-104
C=C(O)CC(=O)C(N)=O,CC(=O)C=C(O)C(N)=O,-55,-57
COC(O)=C1CCCCCC2CC12,COC(=O)C1CCCCCC2CC21,-113,-112
C=C(C=O)C1(C#CNC(=O)NC2Cc3nn[nH]c32)CCC1CN,C=C(C=O)C1(C#CNC(=O)NC2Cc3n[nH]nc32)CCC1CN,-39,-40
C=C(C=O)C1(C#CNC(O)=NC2Cc3[nH]nnc32)CCC1CN,C=C(C=O)C1(C#CNC(=O)NC2Cc3n[nH]nc32)CCC1CN,-89,-86
C=C(C=O)C1(C#CN=C(O)NC2Cc3[nH]nnc32)CCC1CN,C=C(C=O)C1(C#CNC(=O)NC2Cc3n[nH]nc32)CCC1CN,-62,-60
C=C(C=O)C1(C#CNC(O)=NC2Cc3n[nH]nc32)CCC1CN,C=C(C=O)C1(C#CNC(=O)NC2Cc3n[nH]nc32)CCC1CN,-78,-80
FCc1ccn[nH]1,FCc1cc[nH]n1,-3,-3